Computed enthalpies of isomers (isolated molecules, 298.15 K, from a machine-learned potential, ±0.011 eV)

C7H12FNO2S:

| isomer | relative enthalpy (eV) |
| --- | --- |
| CS[C@]1(/C=N/O)COC[C@H](F)C1 | 0.000 |
| CS[C@]1(/C=N\O)COC[C@H](F)C1 | 0.128 |
| CS[C@]1(/C=N\O)COC[C@@H](F)C1 | 0.137 |

C4H10S2:

| isomer | relative enthalpy (eV) |
| --- | --- |
| CCSSCC | 0.000 |
| CC(C)(S)CS | 0.031 |
| CCCSSC | 0.050 |
| C[C@H](S)CCS | 0.144 |
| CC(CS)CS | 0.156 |
| CSC[C@H](C)S | 0.216 |
| CS[C@H](C)CS | 0.237 |
| SCCCCS | 0.258 |
| CSCCCS | 0.302 |
| CCCSCS | 0.307 |
| CCSCSC | 0.329 |
| CSCCSC | 0.398 |